## Computed deprotonation enthalpies (isolated molecules, 298.15 K, ±0.5 kcal/mol)

### OCc1ccnc(C2CC2)c1

ion formed: atom; deprotonation enthalpy (kcal/mol)
[O-]Cc1ccnc(C2CC2)c1: O; 363.9

### OCc1ccnc(Cc2ccccc2)c1

[O-]Cc1ccnc(Cc2ccccc2)c1: O; 362.7

### OCc1ccnc(Cl)c1

[O-]Cc1ccnc(Cl)c1: O; 358.4

### OCc1ccnc(F)c1

[O-]Cc1ccnc(F)c1: O; 359.7